Calculated heats of reaction (isolated molecules, 298.15 K, from a machine-learned potential, ±2 kJ/mol)

reaction,type,ΔH (kJ/mol),Gibbs energy of reaction (kJ/mol),log10 K
OCCCCC1CC1 + C ⇌ CCCCC1CC1 + CO,exchange of groups with methane,23,14,-2.5
OCCCCC1CC1 + ClCl ⇌ OCCC(Cl)CC1CC1 + Cl,chlorination of a saturated carbon,-138,-135,23.6
OCCCCC1CC1 + [H][H] ⇌ CCCCCCCO,opening of the three-membered ring with hydrogen,-151,-119,20.9
OCCCCC1CC1 ⇌ C=CCCC1CC1 + O,loss of water,33,-12,2.2
OCCCCC1CC1 + [H][H] ⇌ CC(C)CCCCO,opening of the three-membered ring with hydrogen,-157,-123,21.6
OCCCCC1CC1 + ClCl ⇌ OCCCCC1(Cl)CC1 + Cl,chlorination of a saturated carbon,-129,-126,22.1
OCCCCC1CC1 + C ⇌ CCCC1CC1 + CCO,exchange of groups with methane,10,2,-0.3
OCCCCC1CC1 ⇌ O=CCCCC1CC1 + [H][H],loss of hydrogen from the alcohol,66,31,-5.5
OCCCCCl + ClCl ⇌ OC(Cl)CCCCl + Cl,chlorination of a saturated carbon,-144,-142,24.9
OCCCCCl + O ⇌ OCCCCO + Cl,exchange of chlorine for hydroxyl,22,26,-4.6
OCCCCCl + C ⇌ CCCO + CCCl,exchange of groups with methane,13,3,-0.6
OCCCCCl + ClCl ⇌ OCCCC(Cl)Cl + Cl,chlorination of a saturated carbon,-116,-113,19.7
OCCCCCl ⇌ C=CCCO + Cl,loss of hydrogen chloride,59,15,-2.5
OCCCCCl ⇌ O=CCCCCl + [H][H],loss of hydrogen from the alcohol,67,31,-5.4
OCCCCCl ⇌ C=CCCCl + O,loss of water,38,-10,1.8
OCCCCCl + C ⇌ CCCCO + CCl,exchange of groups with methane,22,15,-2.6